## Geometry and vibrations of C=C(Br)/C=C\CF, C5H6BrF, computed (isolated molecules, Å, at the energy minimum)

Harmonic vibrations (cm^-1): 39, 119, 155, 205, 296, 344, 379, 522, 550, 674, 742, 782, 910, 927, 987, 1017, 1062, 1100, 1147, 1241, 1279, 1379, 1425, 1454, 1509, 1660, 1688, 3048, 3110, 3157, 3172, 3189, 3259
Zero-point energy: 2.636 eV
Entropy at 298.15 K (vibrations below 60 cm^-1 counted as 60): 374.2 J/(mol K)
Rotational constants (GHz): 4.332, 0.669, 0.642

13
C=C(Br)/C=C\CF C5H6BrF
F 2.8120 0.1330 0.6983
H 1.7112 1.3516 -0.4448
C -0.2938 -1.0498 -0.5392
C -1.3767 -0.3462 0.1466
H 0.9383 0.7868 1.0514
Br -2.5898 -1.4964 1.0498
H -2.3954 1.4119 0.7227
C 1.5619 0.4910 0.2093
C 0.9894 -0.6697 -0.5284
H -0.5717 -1.9501 -1.0713
C -1.5759 0.9711 0.1773
H -0.9203 1.6205 -0.3860
H 1.7108 -1.2536 -1.0858